# Calculated bond dissociation enthalpy by substituent (isolated molecules, 298.15 K, ±2 kJ/mol)

substituent: molecule; product; bond dissociation enthalpy (kJ/mol)
isopropyl: CC(C)N1CCC(C2CC2)C1; CC(C)N1CC[C](C2CC2)C1 + [H]; 393.1
trifluoromethyl: FC(F)(F)N1CCC(C2CC2)C1; FC(F)(F)N1CC[C](C2CC2)C1 + [H]; 393.4
acetoxy: CC(=O)ON1CCC(C2CC2)C1; CC(=O)ON1CC[C](C2CC2)C1 + [H]; 393.4
tert-butyl: CC(C)(C)N1CCC(C2CC2)C1; CC(C)(C)N1CC[C](C2CC2)C1 + [H]; 393.9
H: C1CC(C2CC2)CN1; C1C[C](C2CC2)CN1 + [H]; 394.0
methylthio: CSN1CCC(C2CC2)C1; CSN1CC[C](C2CC2)C1 + [H]; 394.0
hydroxy: ON1CCC(C2CC2)C1; ON1CC[C](C2CC2)C1 + [H]; 394.2
amino: NN1CCC(C2CC2)C1; NN1CC[C](C2CC2)C1 + [H]; 394.3
ethyl: CCN1CCC(C2CC2)C1; CCN1CC[C](C2CC2)C1 + [H]; 394.3
acetamido: CC(=O)NN1CCC(C2CC2)C1; CC(=O)NN1CC[C](C2CC2)C1 + [H]; 394.4
mercapto: SN1CCC(C2CC2)C1; SN1CC[C](C2CC2)C1 + [H]; 394.7
aminomethyl: NCN1CCC(C2CC2)C1; NCN1CC[C](C2CC2)C1 + [H]; 394.7
hydroxymethyl: OCN1CCC(C2CC2)C1; OCN1CC[C](C2CC2)C1 + [H]; 395.0
cyclopropyl: C1CC1C1CCN(C2CC2)C1; C1CN(C2CC2)C[C]1C1CC1 + [H]; 395.0
methyl: CN1CCC(C2CC2)C1; CN1CC[C](C2CC2)C1 + [H]; 395.0
bromo: BrN1CCC(C2CC2)C1; BrN1CC[C](C2CC2)C1 + [H]; 395.3
vinyl: C=CN1CCC(C2CC2)C1; C=CN1CC[C](C2CC2)C1 + [H]; 395.4
chloro: ClN1CCC(C2CC2)C1; ClN1CC[C](C2CC2)C1 + [H]; 395.4
dimethylamino: CN(C)N1CCC(C2CC2)C1; CN(C)N1CC[C](C2CC2)C1 + [H]; 395.5
methoxy: CON1CCC(C2CC2)C1; CON1CC[C](C2CC2)C1 + [H]; 395.6
fluoro: FN1CCC(C2CC2)C1; FN1CC[C](C2CC2)C1 + [H]; 395.6
benzyl: c1ccc(CN2CCC(C3CC3)C2)cc1; c1ccc(CN2CC[C](C3CC3)C2)cc1 + [H]; 395.7
ethynyl: C#CN1CCC(C2CC2)C1; C#CN1CC[C](C2CC2)C1 + [H]; 395.7
methylsulfonyl: CS(=O)(=O)N1CCC(C2CC2)C1; CS(=O)(=O)N1CC[C](C2CC2)C1 + [H]; 397.4
cyano: N#CN1CCC(C2CC2)C1; N#CN1CC[C](C2CC2)C1 + [H]; 397.8
phenyl: c1ccc(N2CCC(C3CC3)C2)cc1; c1ccc(N2CC[C](C3CC3)C2)cc1 + [H]; 397.9
nitro: O=[N+]([O-])N1CCC(C2CC2)C1; O=[N+]([O-])N1CC[C](C2CC2)C1 + [H]; 398.6
carbamoyl: NC(=O)N1CCC(C2CC2)C1; NC(=O)N1CC[C](C2CC2)C1 + [H]; 400.6
acetyl: CC(=O)N1CCC(C2CC2)C1; CC(=O)N1CC[C](C2CC2)C1 + [H]; 400.8
methoxycarbonyl: COC(=O)N1CCC(C2CC2)C1; COC(=O)N1CC[C](C2CC2)C1 + [H]; 400.9
carboxy: O=C(O)N1CCC(C2CC2)C1; O=C(O)N1CC[C](C2CC2)C1 + [H]; 401.4
formyl: O=CN1CCC(C2CC2)C1; O=CN1CC[C](C2CC2)C1 + [H]; 402.0